## Conformers (calculated, gas phase, atoms numbered as in the SMILES, hydrogens last, from a machine-learned potential, ±0.004 eV)

### CCOc1cc(NN)ccc1OC(=O)c1cnncc1Cl

conformer  shape                                                                                           energy above the lowest (eV)
1          C1-C2-O3-C4 174°; C2-O3-C4-C5 8°; C5-C6-N7-N8 -28°; C6-N7-N8-H29 -33°; C10-C11-O12-C13 -113°    0.000
2          C1-C2-O3-C4 -176°; C2-O3-C4-C5 -4°; C5-C6-N7-N8 160°; C6-N7-N8-H29 -35°; C10-C11-O12-C13 113°   0.011
3          C1-C2-O3-C4 175°; C2-O3-C4-C5 8°; C5-C6-N7-N8 24°; C6-N7-N8-H29 93°; C10-C11-O12-C13 -114°      0.017
4          C1-C2-O3-C4 -178°; C2-O3-C4-C5 -4°; C5-C6-N7-N8 -162°; C6-N7-N8-H29 92°; C10-C11-O12-C13 114°   0.053
5          C1-C2-O3-C4 -80°; C2-O3-C4-C5 -1°; C5-C6-N7-N8 -159°; C6-N7-N8-H29 -84°; C10-C11-O12-C13 -110°  0.071

### CC(C)(C)COC(=N)Cc1ccc(N)cc1

conformer  shape                                                                                        energy above the lowest (eV)
1          C1-C2-C5-O6 61°; C2-C5-O6-C7 180°; C5-O6-C7-N8 0°; O6-C7-C9-C10 179°; C7-C9-C10-C11 90°      0.000
2          C1-C2-C5-O6 -61°; C2-C5-O6-C7 105°; C5-O6-C7-N8 1°; O6-C7-C9-C10 176°; C7-C9-C10-C11 93°     0.044
3          C1-C2-C5-O6 -179°; C2-C5-O6-C7 -173°; C5-O6-C7-N8 -3°; O6-C7-C9-C10 -64°; C7-C9-C10-C11 88°  0.048
4          C1-C2-C5-O6 61°; C2-C5-O6-C7 172°; C5-O6-C7-N8 5°; O6-C7-C9-C10 63°; C7-C9-C10-C11 79°       0.049

### COC(=O)CNC(=O)c1cccc(S)c1

conformer  shape                                                                                      energy above the lowest (eV)
1          C1-O2-C3-O4 0°; O2-C3-C5-N6 -177°; C3-C5-N6-C7 -173°; C5-N6-C7-O8 -3°; N6-C7-C9-C10 16°    0.000
2          C1-O2-C3-O4 0°; O2-C3-C5-N6 -176°; C3-C5-N6-C7 -171°; C5-N6-C7-O8 -4°; N6-C7-C9-C10 17°    0.014
3          C1-O2-C3-O4 0°; O2-C3-C5-N6 177°; C3-C5-N6-C7 176°; C5-N6-C7-O8 2°; N6-C7-C9-C10 162°      0.019
4          C1-O2-C3-O4 0°; O2-C3-C5-N6 -178°; C3-C5-N6-C7 -173°; C5-N6-C7-O8 -3°; N6-C7-C9-C10 -162°  0.020
5          C1-O2-C3-O4 0°; O2-C3-C5-N6 170°; C3-C5-N6-C7 -80°; C5-N6-C7-O8 -11°; N6-C7-C9-C10 18°     0.051

### CC(C)c1cc(/C=C(/CCC(=O)O)c2nnsn2)c(C(=O)O)nn1

conformer  shape                                                                                                                                                               energy above the lowest (eV)
1          C1-C2-C4-C5 127°; C5-C6-C7-C8 55°; C7-C8-C9-C10 4°; C8-C9-C10-C11 69°; C9-C10-C11-O12 19°; hydrogen bond O22-H···N23 1.94 Å                                         0.000
2          C1-C2-C4-C5 112°; C5-C6-C7-C8 -49°; C7-C8-C9-C10 -3°; C8-C9-C10-C11 178°; C9-C10-C11-O12 -8°; hydrogen bond O22-H···N23 1.93 Å                                      0.016
3          C1-C2-C4-C5 -56°; C5-C6-C7-C8 -93°; C7-C8-C9-C10 109°; C8-C9-C10-C11 -46°; C9-C10-C11-O12 112°; hydrogen bond O13-H···O21 1.99 Å; hydrogen bond O22-H···O12 2.13 Å  0.051
4          C1-C2-C4-C5 -118°; C5-C6-C7-C8 61°; C7-C8-C9-C10 100°; C8-C9-C10-C11 -53°; C9-C10-C11-O12 103°                                                                      0.164
5          C1-C2-C4-C5 63°; C5-C6-C7-C8 58°; C7-C8-C9-C10 -109°; C8-C9-C10-C11 180°; C9-C10-C11-O12 0°                                                                         0.178